## Bonds broken and formed (calculated, isolated molecules, 298.15 K, bond dissociation enthalpies in kcal/mol, from a machine-learned potential, ±0.5 kcal/mol)

CC(=O)Nc1ccc2cccc(OC(C)=O)c2c1 + BrBr → CC(=O)Nc1ccc2cccc(Br)c2c1 + CC(=O)OBr
Broken: C-O in CC(=O)Nc1ccc2cccc(OC(C)=O)c2c1 101.3, Br-Br in BrBr 46.0
Formed: C-Br in CC(=O)Nc1ccc2cccc(Br)c2c1 82.6, O-Br in CC(=O)OBr 42.5
ΔH = 147.3 - 125.1 = 22.2 kcal/mol

COCc1ccc[nH]1 + F → COCF + c1cc[nH]c1
Broken: C-C in COCc1ccc[nH]1 107.8, F-H in F 136.3
Formed: C-F in COCF 115.9, C-H in c1cc[nH]c1 119.8
ΔH = 244.1 - 235.7 = 8.4 kcal/mol

C=COC(=O)Cc1cccs1 + Cl → ClCc1cccs1 + C=COC=O
Broken: C-C in C=COC(=O)Cc1cccs1 77.2, Cl-H in Cl 103.0
Formed: C-Cl in ClCc1cccs1 68.3, C-H in C=COC=O 98.9
ΔH = 180.2 - 167.2 = 13.0 kcal/mol